Conformers, calculated (gas phase, atoms numbered as in the SMILES, hydrogens last, machine-learned potential, ±0.1 kcal/mol)

Cc1cnc2c(Cc3cnc4c(c3)CCSC4)ccnc2n1

conformer: shape, relative energy (kcal/mol)
1: C5-C6-C7-C8 93°; C6-C7-C8-C9 104°, 0.00
2: C5-C6-C7-C8 -75°; C6-C7-C8-C9 114°, 0.07
3: C5-C6-C7-C8 -171°; C6-C7-C8-C9 -98°, 0.21
4: C5-C6-C7-C8 174°; C6-C7-C8-C9 97°, 0.26
5: C5-C6-C7-C8 -72°; C6-C7-C8-C9 136°, 0.27

Cc1cnc2c(NO)c(F)cnc2c1

1: C5-C6-N7-O8 135°; C6-N7-O8-H20 111°, 0.00
2: C5-C6-N7-O8 45°; C6-N7-O8-H20 -59°; hydrogen bond O8-H···N4 1.92 Å, 0.17
3: C5-C6-N7-O8 146°; C6-N7-O8-H20 -57°, 3.69

Cc1cnc2c(c1)C[C@@H](/C=C/c1ncncn1)N2

1: C8-C9-C10-C11 -117°; C10-C11-C12-N13 -1°, 0.00
2: C8-C9-C10-C11 105°; C10-C11-C12-N13 0°, 0.01
3: C8-C9-C10-C11 -125°; C10-C11-C12-N13 0°, 0.10
4: C8-C9-C10-C11 112°; C10-C11-C12-N13 -178°, 0.15
5: C8-C9-C10-C11 -18°; C10-C11-C12-N13 1°, 1.83

Cc1cnc2c(c1)C[C@@H](/C=C\c1ncncn1)N2

1: C8-C9-C10-C11 -91°; C10-C11-C12-N13 14°, 0.00
2: C8-C9-C10-C11 -94°; C10-C11-C12-N13 -170°, 0.63

Cc1cnc2c(ccc3cc(O)ccc32)n1

1: C10-C11-O12-H24 0°, 0.00
2: C10-C11-O12-H24 -180°, 0.21

Cc1cnc2cc(/N=N/c3ccccn3)nc(C(=O)O)c2c1

1: C6-C7-N8-N9 -8°; N8-N9-C10-C11 5°; N16-C17-C18-O19 -179°; C17-C18-O20-H32 0°; hydrogen bond O20-H···N16 1.91 Å, 0.00
2: C6-C7-N8-N9 11°; N8-N9-C10-C11 10°; N16-C17-C18-O19 180°; C17-C18-O20-H32 0°; hydrogen bond O20-H···N16 1.91 Å, 0.05
3: C6-C7-N8-N9 -180°; N8-N9-C10-C11 168°; N16-C17-C18-O19 180°; C17-C18-O20-H32 0°; hydrogen bond O20-H···N16 1.90 Å, 1.31
4: C6-C7-N8-N9 -20°; N8-N9-C10-C11 155°; N16-C17-C18-O19 -179°; C17-C18-O20-H32 0°; hydrogen bond O20-H···N16 1.91 Å, 1.50